Computed geometry and vibrations (gas phase, Å, at the energy minimum):

**Cc1cnn(C/C(=C\c2cccc3ccccc23)CCO)c1CN, C20H23N3O**

Harmonic vibrations (cm^-1): 15, 20, 23, 44, 53, 76, 83, 86, 94, 134, 145, 164, 178, 186, 216, 231, 270, 281, 287, 310, 321, 349, 396, 416, 421, 447, 469, 477, 494, 517, 526, 534, 565, 573, 628, 644, 665, 668, 688, 744, 752, 759, 793, 804, 808, 812, 830, 852, 857, 866, 877, 884, 914, 952, 965, 971, 977, 980, 996, 1002, 1004, 1032, 1052, 1056, 1065, 1072, 1096, 1102, 1107, 1156, 1160, 1174, 1188, 1191, 1202, 1221, 1228, 1231, 1248, 1270, 1276, 1297, 1308, 1326, 1362, 1367, 1376, 1378, 1403, 1407, 1413, 1416, 1428, 1431, 1445, 1459, 1470, 1477, 1492, 1497, 1497, 1501, 1518, 1524, 1541, 1549, 1618, 1627, 1634, 1656, 1668, 1704, 3011, 3012, 3022, 3038, 3053, 3078, 3080, 3094, 3099, 3124, 3127, 3136, 3172, 3174, 3183, 3183, 3195, 3198, 3205, 3241, 3498, 3587, 3729
Zero-point energy: 1042 kJ/mol
Entropy at 298.15 K (vibrations below 60 cm^-1 counted as 60): 652.9 J/(mol K)
Rotational constants (GHz): 0.446, 0.129, 0.121

47
Cc1cnn(C/C(=C\c2cccc3ccccc23)CCO)c1CN C20H23N3O
H 0.366 -1.961 -0.411
H -1.074 -3.970 -2.603
H 0.831 4.553 -2.849
H 1.802 -0.901 2.814
H -2.151 -2.750 -2.597
C 0.798 -0.422 1.007
N -1.351 -3.132 -2.109
C 0.980 -1.296 2.218
C 3.701 1.983 -0.345
H -4.517 -3.726 1.085
C -2.196 -2.238 -0.013
H -1.062 -1.934 2.619
C 2.389 2.382 -0.708
C -0.022 2.214 -0.532
C -0.168 3.207 -1.524
H -1.160 3.515 -1.822
N -1.412 -1.157 0.222
O -0.709 -0.109 3.526
C -1.721 -3.455 -0.729
C -3.448 -1.948 0.509
C -0.260 -1.381 3.117
H 5.518 4.025 -2.349
H 0.003 -1.925 4.023
C 4.646 3.573 -1.900
H 1.249 -2.312 1.909
C 3.390 3.970 -2.279
C 4.801 2.566 -0.923
H -4.965 -3.097 -0.497
H 3.260 4.736 -3.032
C 0.935 3.784 -2.094
H -0.837 -3.863 -0.233
C 1.225 1.793 -0.123
H 2.001 1.077 1.786
H -1.125 0.292 2.752
N -2.073 -0.178 0.864
C 2.236 3.388 -1.699
C 1.369 0.791 0.951
H -5.503 -2.277 0.961
C -3.304 -0.657 1.040
H -2.508 -4.211 -0.644
C -4.668 -2.812 0.512
C -0.008 -0.977 -0.133
H 5.793 2.250 -0.633
H 0.059 -0.339 -1.011
H -4.041 -0.058 1.550
H -0.899 1.784 -0.066
H 3.831 1.202 0.391

**CC(=O)O[C@H]1CC(=O)N(F)C1, C6H8FNO3**

Harmonic vibrations (cm^-1): 48, 56, 80, 92, 166, 202, 235, 300, 316, 367, 441, 516, 571, 608, 636, 648, 714, 798, 858, 913, 942, 1001, 1031, 1045, 1074, 1084, 1110, 1190, 1202, 1233, 1259, 1277, 1299, 1336, 1385, 1400, 1418, 1455, 1480, 1487, 1527, 1802, 1834, 3043, 3068, 3086, 3133, 3143, 3151, 3157, 3185
Zero-point energy: 379 kJ/mol
Entropy at 298.15 K (vibrations below 60 cm^-1 counted as 60): 431.1 J/(mol K)
Rotational constants (GHz): 2.351, 0.631, 0.579

19
CC(=O)O[C@H]1CC(=O)N(F)C1 C6H8FNO3
H -0.781 3.003 2.500
H -1.935 2.232 1.381
H -0.692 -2.176 0.523
C 0.865 0.110 -1.264
C 0.110 -1.897 -0.154
H 0.897 -2.646 -0.084
H 1.851 -0.151 -1.656
C 0.016 1.394 1.374
N -0.191 -0.552 -2.009
O -0.793 -2.772 -2.262
C -0.362 -1.873 -1.596
O -0.377 0.219 0.832
C -1.121 2.062 2.083
H -1.495 1.413 2.871
F -0.070 -0.402 -3.377
H 1.557 -0.477 0.710
O 1.138 1.818 1.278
C 0.644 -0.495 0.124
H 0.739 1.188 -1.274